Conformers, calculated (isolated molecules, atoms numbered as in the SMILES, hydrogens last, from a machine-learned potential, ±0.1 kcal/mol)

C1CC[C@]23NCCC[C@H]2CCC[C@H]3NC1

{"conformer": "1", "shape": "C3 on C4 axial; C13 on C4 equatorial; C10 on C9 axial; C3 on C4 equatorial; N5 on C4 axial; C8 on C9 equatorial; N14 on C13 equatorial", "energy_above_the_lowest_kcal_per_mol": 0.00}
{"conformer": "2", "shape": "C3 on C4 axial; C13 on C4 equatorial; C10 on C9 axial; C3 on C4 equatorial; N5 on C4 axial; C8 on C9 equatorial; N14 on C13 equatorial", "energy_above_the_lowest_kcal_per_mol": 1.27}
{"conformer": "3", "shape": "differs in other angles", "energy_above_the_lowest_kcal_per_mol": 1.48}
{"conformer": "4", "shape": "differs in other angles", "energy_above_the_lowest_kcal_per_mol": 5.74}

C1CC[C@]23NCCC[C@@H]2CCC[C@H]3NC1

{"conformer": "1", "shape": "differs in other angles", "energy_above_the_lowest_kcal_per_mol": 0.00}
{"conformer": "2", "shape": "differs in other angles", "energy_above_the_lowest_kcal_per_mol": 3.21}

C1CC[C@]23NCCC[C@@H]2CCC[C@@H]3NC1

{"conformer": "1", "shape": "C3 on C4 axial; C13 on C4 equatorial; C10 on C9 equatorial; C3 on C4 axial; N5 on C4 equatorial; C8 on C9 equatorial; N14 on C13 equatorial", "energy_above_the_lowest_kcal_per_mol": 0.00}
{"conformer": "2", "shape": "C3 on C4 axial; C13 on C4 equatorial; C10 on C9 equatorial; C3 on C4 axial; N5 on C4 equatorial; C8 on C9 equatorial; N14 on C13 equatorial", "energy_above_the_lowest_kcal_per_mol": 1.65}
{"conformer": "3", "shape": "C3 on C4 axial; C13 on C4 equatorial; C10 on C9 equatorial; C3 on C4 axial; N5 on C4 equatorial; C8 on C9 equatorial; N14 on C13 equatorial", "energy_above_the_lowest_kcal_per_mol": 4.45}
{"conformer": "4", "shape": "differs in other angles", "energy_above_the_lowest_kcal_per_mol": 5.18}
{"conformer": "5", "shape": "differs in other angles", "energy_above_the_lowest_kcal_per_mol": 8.06}

C1CC[C@]23NCCC[C@H]2SCC[C@H]3OC1

{"conformer": "1", "shape": "C3 on C4 axial; C13 on C4 equatorial; S10 on C9 axial; C3 on C4 equatorial; N5 on C4 axial; C8 on C9 equatorial; O14 on C13 equatorial", "energy_above_the_lowest_kcal_per_mol": 0.00}
{"conformer": "2", "shape": "C3 on C4 axial; C13 on C4 equatorial; S10 on C9 axial; C3 on C4 equatorial; N5 on C4 axial; C8 on C9 equatorial; O14 on C13 equatorial", "energy_above_the_lowest_kcal_per_mol": 0.42}
{"conformer": "3", "shape": "differs in other angles", "energy_above_the_lowest_kcal_per_mol": 2.87}
{"conformer": "4", "shape": "differs in other angles", "energy_above_the_lowest_kcal_per_mol": 4.00}
{"conformer": "5", "shape": "differs in other angles", "energy_above_the_lowest_kcal_per_mol": 6.28}

C1CC[C@]23NCCC[C@H]2SCC[C@@H]3OC1

{"conformer": "1", "shape": "differs in other angles", "energy_above_the_lowest_kcal_per_mol": 0.00}
{"conformer": "2", "shape": "differs in other angles", "energy_above_the_lowest_kcal_per_mol": 2.23}
{"conformer": "3", "shape": "hydrogen bond N5-H···O14 2.28 Å", "energy_above_the_lowest_kcal_per_mol": 3.91}
{"conformer": "4", "shape": "differs in other angles", "energy_above_the_lowest_kcal_per_mol": 5.09}
{"conformer": "5", "shape": "differs in other angles", "energy_above_the_lowest_kcal_per_mol": 5.97}

C1CC[C@]23NCCC[C@@H]2SCC[C@@H]3OC1

{"conformer": "1", "shape": "C3 on C4 axial; C13 on C4 equatorial; S10 on C9 equatorial; C3 on C4 axial; N5 on C4 equatorial; C8 on C9 equatorial; O14 on C13 equatorial", "energy_above_the_lowest_kcal_per_mol": 0.00}
{"conformer": "2", "shape": "C3 on C4 axial; C13 on C4 equatorial; S10 on C9 equatorial; C3 on C4 axial; N5 on C4 equatorial; C8 on C9 equatorial; O14 on C13 equatorial", "energy_above_the_lowest_kcal_per_mol": 0.19}
{"conformer": "3", "shape": "differs in other angles", "energy_above_the_lowest_kcal_per_mol": 2.16}
{"conformer": "4", "shape": "C3 on C4 axial; C13 on C4 equatorial; S10 on C9 equatorial; C3 on C4 axial; N5 on C4 equatorial; C8 on C9 equatorial; O14 on C13 equatorial", "energy_above_the_lowest_kcal_per_mol": 2.26}